Distorted molecules, calculated positions (Å), displacements from the relaxed shape (Å), forces (eV/Å, ±0.009) and work on the way back, half of force times distance (eV). Atoms in the order of the SMILES, hydrogens last

**O=C1OC[C@H](C(=O)O)[C@@H]1Cl**

15
positions, displacements, forces, work
O -2.631 1.638 0.793 0.027 -0.003 0.009 -1.547 0.408 0.820 0.018
C -1.581 1.272 0.389 0.034 0.034 0.019 -2.376 -3.665 2.155 0.082
O -0.789 1.991 -0.231 -0.079 -0.022 0.038 5.207 3.313 -3.661 0.312
C 0.422 1.279 -0.683 -0.026 0.031 -0.042 0.179 -1.072 1.050 0.041
C 0.476 0.056 0.264 0.051 0.012 -0.029 -2.968 1.672 1.774 0.091
C 1.106 -1.128 -0.201 -0.107 0.006 0.006 4.761 -1.703 -2.506 0.267
O 1.852 -1.088 -1.202 -0.040 0.048 -0.006 -2.016 -0.721 2.000 -0.017
O 1.074 -2.181 0.662 -0.008 0.005 0.045 -0.647 0.819 -0.466 0.006
C -1.027 -0.143 0.482 0.040 0.040 0.018 -0.957 -1.181 1.085 0.033
Cl -1.785 -1.043 -0.861 -0.036 0.063 0.043 0.074 -0.095 -0.464 0.014
H 1.332 1.827 -0.520 0.012 -0.052 -0.006 -0.148 0.949 -0.043 0.025
H 0.381 0.963 -1.721 0.019 0.021 -0.040 -0.483 0.177 0.002 0.003
H 0.848 0.326 1.286 0.025 0.001 0.015 0.060 -0.098 -0.896 0.006
H 1.576 -2.919 0.299 -0.024 -0.011 0.062 0.085 0.188 -0.268 0.010
H -1.389 -0.735 1.364 -0.021 -0.055 -0.014 0.776 1.008 -0.582 0.032

Sum of the work: 0.924 eV. Energy above the relaxed shape: 0.885 eV

**O=C(OCCCO)OCc1cccs1**

26
positions, displacements, forces, work
O 0.664 -1.605 -0.422 0.000 0.000 0.000 0.037 -0.063 -0.036 0.000
C 0.609 -0.413 -0.626 0.000 0.000 0.000 0.045 0.153 -0.064 0.000
O 1.617 0.382 -0.946 0.000 0.000 0.000 0.087 0.000 0.019 0.000
C 2.908 -0.249 -1.103 0.000 0.000 0.000 0.015 0.052 0.003 0.000
C 3.727 -0.161 0.166 0.000 0.000 0.000 0.007 -0.007 0.003 0.000
C 3.149 -0.949 1.332 0.000 0.000 0.000 0.014 0.002 -0.003 0.000
O 3.018 -2.325 1.043 0.000 0.000 0.000 -0.011 -0.004 -0.003 0.000
O -0.499 0.318 -0.566 0.000 0.000 0.000 -0.578 -1.096 -0.368 0.000
C -1.693 -0.533 -0.295 -0.012 -0.098 -0.085 0.501 7.111 6.856 0.643
C -2.842 0.488 -0.234 0.000 0.000 0.000 0.507 -1.192 -0.795 0.000
C -3.533 0.977 0.840 0.000 0.000 0.000 0.171 -0.150 0.080 0.000
C -4.600 1.838 0.465 0.000 0.000 0.000 0.102 0.011 -0.055 0.000
C -4.691 1.984 -0.890 0.000 0.000 0.000 -0.047 0.034 -0.051 0.000
S -3.494 1.080 -1.709 0.000 0.000 0.000 -0.111 0.069 0.024 0.000
H 2.762 -1.279 -1.413 0.000 0.000 0.000 -0.003 -0.030 -0.003 0.000
H 3.381 0.306 -1.908 0.000 0.000 0.000 -0.006 -0.007 0.013 0.000
H 4.719 -0.553 -0.065 0.000 0.000 0.000 0.002 0.002 0.006 0.000
H 3.840 0.886 0.453 0.000 0.000 0.000 -0.003 -0.006 -0.004 0.000
H 2.189 -0.523 1.638 0.000 0.000 0.000 -0.010 0.007 0.004 0.000
H 3.822 -0.869 2.185 0.000 0.000 0.000 -0.005 0.000 -0.006 0.000
H 2.214 -2.422 0.520 0.000 0.000 0.000 0.012 0.004 0.005 0.000
H -1.787 -1.258 -0.913 0.000 0.000 0.000 -0.478 -4.628 -4.153 0.000
H -1.550 -0.848 0.788 0.000 0.000 0.000 -0.242 -0.245 -1.523 0.000
H -3.283 0.725 1.859 0.000 0.000 0.000 -0.031 -0.026 0.021 0.000
H -5.261 2.326 1.163 0.000 0.000 0.000 0.011 0.001 0.013 0.000
H -5.396 2.578 -1.448 0.000 0.000 0.000 0.013 0.010 0.019 0.000

Sum of the work: 0.643 eV. Energy above the relaxed shape: 0.588 eV